Bond lengths and angles (calculated, isolated molecules, atoms numbered as in the SMILES, hydrogens last)

**N#CCC(=O)/C=C\C[N+](=O)[O-]**

bond: length (Å)
N1#C2: 1.156
C2-C3: 1.459
C3-C4: 1.529
C4=O5: 1.214
C4-C6: 1.473
C6=C7: 1.340
C7-C8: 1.490
C8-N9: 1.503
N9=O10: 1.218
N9-O11: 1.220

angle: value (degrees)
N1-C2-C3: 178.4
C2-C3-C4: 113.4
C3-C4-O5: 119.2
C3-C4-C6: 117.7
O5-C4-C6: 123.1
C4-C6-C7: 122.7
C6-C7-C8: 124.9
C7-C8-N9: 111.8
C8-N9-O10: 115.8
C8-N9-O11: 118.7
O10-N9-O11: 125.5

**N#Cc1ccc(CBB(O)O)cc1**

bond: length (Å)
N1#C2: 1.158
C2-C3: 1.434
C3:C4: 1.395
C4:C5: 1.387
C5:C6: 1.399
C6-C7: 1.514
C7-B8: 1.564
B8-B9: 1.717
B9-O10: 1.365
B9-O11: 1.369
C6:C12: 1.400
C12:C13: 1.385
C13:C3: 1.397

angle: value (degrees)
N1-C2-C3: 179.9
C2-C3-C4: 120.0
C2-C3-C13: 119.9
C4-C3-C13: 120.2
C3-C4-C5: 119.8
C4-C5-C6: 120.7
C5-C6-C7: 120.6
C5-C6-C12: 118.7
C7-C6-C12: 120.5
C6-C7-B8: 92.8
C7-B8-B9: 121.7
B8-B9-O10: 119.6
B8-B9-O11: 123.8
O10-B9-O11: 116.6

**c1cc2nnc(Oc3nnno3)cc2cc1CSC1CCCC1**

bond: length (Å)
C1:C2: 1.363
C2:C3: 1.420
C3:N4: 1.357
N4:N5: 1.305
N5:C6: 1.337
C6-O7: 1.395
O7-C8: 1.312
C8:N9: 1.301
N9:N10: 1.373
N10:N11: 1.247
N11:O12: 1.438
C6:C13: 1.369
C13:C14: 1.400
C14:C15: 1.419
C15:C16: 1.369
C16-C17: 1.498
C17-S18: 1.813
S18-C19: 1.817
C19-C20: 1.527
C20-C21: 1.536
C21-C22: 1.547
C22-C23: 1.539
C16:C1: 1.426
C23-C19: 1.530
C14:C3: 1.414
O12:C8: 1.316

angle: value (degrees)
C2-C1-C16: 121.2
C1-C2-C3: 119.7
C2-C3-N4: 117.6
C2-C3-C14: 119.6
N4-C3-C14: 122.8
C3-N4-N5: 119.6
N4-N5-C6: 119.2
N5-C6-O7: 110.8
N5-C6-C13: 126.1
O7-C6-C13: 123.0
C6-O7-C8: 119.1
O7-C8-N9: 130.1
O7-C8-O12: 115.4
N9-C8-O12: 114.5

**CC(=O)Oc1cnc(C(C)=O)nc1**

bond: length (Å)
C1-C2: 1.495
C2=O3: 1.195
C2-O4: 1.374
O4-C5: 1.378
C5:C6: 1.386
C6:N7: 1.332
N7:C8: 1.335
C8-C9: 1.516
C9-C10: 1.503
C9=O11: 1.208
C8:N12: 1.334
N12:C13: 1.327
C13:C5: 1.387

angle: value (degrees)
C1-C2-O3: 127.0
C1-C2-O4: 109.7
O3-C2-O4: 123.3
C2-O4-C5: 118.3
O4-C5-C6: 124.1
O4-C5-C13: 117.8
C6-C5-C13: 117.9
C5-C6-N7: 120.6
C6-N7-C8: 117.1
N7-C8-C9: 116.5
N7-C8-N12: 126.5
C9-C8-N12: 117.0
C8-C9-C10: 116.9
C8-C9-O11: 120.2